(MgSiO3)3 clusters (from a machine-learned potential, ±0.05 eV), calculated:

| isomer | shape | neighbours per atom | relative energy (eV) |
| --- | --- | --- | --- |
| A | compact | 2.8 | 0.0 |
| B | compact | 2.8 | 0.6 |
| C | compact | 2.8 | 0.7 |
| D | compact | 2.8 | 0.8 |
| E | flattened | 2.8 | 0.8 |
| F | compact | 2.9 | 0.9 |

Isomer A (Å):
O (-2.29, 0.75, 1.43); O (0.24, 0.70, 0.36); O (2.77, 1.10, 0.47); Si (-0.37, 0.49, -1.28); O (-0.61, -1.26, 2.02); Si (1.85, 0.08, -0.32); O (-1.14, -0.93, -0.98); O (1.18, 0.46, -1.80); O (0.04, 1.29, 2.84); Mg (-2.61, 0.45, -0.37); Mg (1.47, 1.69, 1.72); Si (-0.85, 0.31, 1.95); O (-1.53, 1.50, -1.59); O (1.81, -1.47, -0.07); Mg (-0.01, -1.86, 0.36)

Neighbours:
Mg: 3 with 3 O
O: 6 with 1 Mg and 1 Si, 1 with 1 Mg and 3 Si, 1 with 2 Mg and 1 Si, 1 with 2 Si
Si: 3 with 4 O

Isomer B (Å):
O -2.409 -0.956 -0.885
O -0.274 1.243 -1.385
Si 0.790 -0.073 -1.253
O 0.103 -0.752 0.253
Si -1.600 -1.277 0.415
O 0.486 1.633 1.600
O 0.280 -1.028 -2.398
Mg -1.016 -1.965 2.821
O 2.129 0.629 -0.810
Mg -1.422 -0.116 -2.231
Mg 1.011 2.063 -0.140
Si 0.005 0.157 1.792
O -1.656 -0.189 1.717
O -1.628 -2.665 1.193
O 0.451 -0.808 2.976

Neighbours:
Mg: 3 with 3 O
O: 6 with 1 Mg and 1 Si, 1 with 2 Mg and 1 Si, 1 with 3 Si, 1 with 1 Mg and 2 Si
Si: 3 with 4 O

Isomer C (Å):
O -1.871 -2.142 -1.108
O 0.673 -2.038 -1.116
Si -0.647 -2.553 -0.202
O -0.151 -2.315 1.277
Mg 1.653 -2.416 0.552
Si 1.175 -5.168 -0.130
O -0.488 -3.911 -3.291
Mg -1.137 -6.403 -0.130
O 1.230 -5.420 -1.764
Si -0.314 -5.017 -2.197
O -1.334 -6.215 -1.974
Mg -0.619 -2.185 -2.599
O -0.449 -4.309 -0.472
O 0.557 -6.408 0.650
O 2.231 -4.187 0.482

Neighbours:
Mg: 3 with 3 O
O: 6 with 1 Mg and 1 Si, 1 with 2 Mg and 1 Si, 1 with 2 Si, 1 with 1 Mg and 3 Si
Si: 3 with 4 O